Isomers (calculated, isolated molecules, 298.15 K, ±1 kJ/mol)

**C7H9NO6**

| isomer | relative enthalpy (kJ/mol) |
| --- | --- |
| O=C(O)C/C=N\OC(=O)CCC(=O)O | 0.0 |
| O=C(O)C/C=N/OC(=O)CCC(=O)O | 2.1 |

**C16H20N2O2S**

| isomer | relative enthalpy (kJ/mol) |
| --- | --- |
| O=[N+]([O-])c1cccc(/N=C/[C@@H]2CCC[C@@H]3CCSC[C@H]32)c1 | 0.0 |
| O=[N+]([O-])c1cccc(/N=C/[C@@H]2CCC[C@H]3CCSC[C@@H]32)c1 | 6.6 |
| O=[N+]([O-])c1cccc(/N=C/[C@@H]2CCC[C@H]3CCSC[C@H]32)c1 | 7.0 |
| O=[N+]([O-])c1cccc(/N=C/[C@@H]2CCC[C@@H]3CCSC[C@@H]32)c1 | 10.3 |

**C10H11ClO**

| isomer | relative enthalpy (kJ/mol) |
| --- | --- |
| ClC[C@@H](c1ccccc1)[C@H]1CO1 | 0.0 |
| ClC[C@@H](c1ccccc1)[C@@H]1CO1 | 2.0 |